**Computed bonds broken and formed (isolated molecules, 298.15 K, bond dissociation enthalpies in kcal/mol, from a machine-learned potential, ±0.5 kcal/mol)**

CCc1c[nH]c(C(F)(F)F)n1 + chlorine, ClCl → CC(Cl)c1c[nH]c(C(F)(F)F)n1 + hydrogen chloride, Cl; broken C-H in CCc1c[nH]c(C(F)(F)F)n1 89.1, Cl-Cl in chlorine, ClCl 57.8; formed C-Cl in CC(Cl)c1c[nH]c(C(F)(F)F)n1 74.1, H-Cl in hydrogen chloride, Cl 103.0; ΔH 146.9 - 177.1 = -30.2 kcal/mol

CCc1c[nH]c(C=O)n1 + hydrogen, [H][H] → formaldehyde, C=O + CCc1c[nH]cn1; broken C-C in CCc1c[nH]c(C=O)n1 105.8, H-H in hydrogen, [H][H] 104.1; formed C-H in formaldehyde, C=O 88.1, C-H in CCc1c[nH]cn1 116.4; ΔH 209.9 - 204.5 = 5.4 kcal/mol

CCc1c[nH]c(CN)n1 + bromine, BrBr → bromoethane, CCBr + NCc1nc(Br)c[nH]1; broken C-C in CCc1c[nH]c(CN)n1 108.3, Br-Br in bromine, BrBr 46.0; formed C-Br in bromoethane, CCBr 70.9, C-Br in NCc1nc(Br)c[nH]1 85.4; ΔH 154.3 - 156.3 = -2.0 kcal/mol